## Electron affinities of radicals (computed, isolated molecules, 298.15 K, ±2 kJ/mol)

radical: anion | electron affinity (kJ/mol)
- [NH]c1cc(C2CC2)[nH]n1: [NH-]c1cc(C2CC2)[nH]n1 | 117
- CN(C)c1cccc(C(=O)O[CH]C(N)=O)c1: CN(C)c1cccc(C(=O)O[CH-]C(N)=O)c1 | 163
- NC1=N[N]C(C2CC2)=C1: Nc1cc(C2CC2)[n-]n1 | 205
- CN(C)c1cccc(C(=O)OCC([NH])=O)c1: CN(C)c1cccc(C(=O)OCC([NH-])=O)c1 | 313